Geometry and vibrations (computed, isolated molecules, Å, at the energy minimum)

CN(C)[C@@H]1CN[C@H]2CCC[C@]2(C(=O)Nc2n[nH]c3c2CCCC3)C1, C18H29N5O:

Vibrational wavenumbers, cm⁻¹: 15, 26, 39, 63, 70, 90, 107, 115, 132, 138, 176, 185, 221, 232, 248, 267, 283, 293, 306, 310, 327, 354, 360, 381, 390, 428, 442, 446, 473, 480, 496, 519, 532, 566, 574, 606, 635, 658, 668, 690, 720, 758, 782, 812, 814, 832, 836, 850, 867, 897, 906, 912, 916, 925, 929, 953, 981, 984, 1010, 1042, 1049, 1061, 1065, 1075, 1086, 1092, 1105, 1110, 1126, 1136, 1154, 1163, 1169, 1175, 1180, 1187, 1190, 1218, 1223, 1235, 1242, 1262, 1265, 1268, 1274, 1280, 1295, 1300, 1302, 1305, 1324, 1329, 1336, 1358, 1365, 1370, 1376, 1379, 1389, 1392, 1406, 1426, 1434, 1442, 1472, 1475, 1483, 1487, 1489, 1493, 1493, 1499, 1500, 1502, 1506, 1509, 1512, 1517, 1522, 1527, 1556, 1593, 1643, 1727, 2912, 2926, 2935, 2941, 2966, 3021, 3023, 3023, 3035, 3045, 3050, 3056, 3068, 3072, 3079, 3090, 3091, 3092, 3094, 3098, 3102, 3113, 3120, 3140, 3142, 3146, 3385, 3523, 3690
Zero-point energy: 1235 kJ/mol
Entropy at 298.15 K (vibrations below 60 cm^-1 counted as 60): 639.5 J/(mol K)
Rotational constants (GHz): 0.336, 0.165, 0.139

53
CN(C)[C@@H]1CN[C@H]2CCC[C@]2(C(=O)Nc2n[nH]c3c2CCCC3)C1
N -0.3075 0.9745 3.1279
H 1.8718 3.3315 -0.4784
C 0.6877 2.4480 -1.8855
H -1.3047 3.1703 -3.3786
C 1.0680 -0.0273 -2.1763
H -3.8332 -1.9156 1.7245
C -0.3365 0.1352 2.0989
N 1.4779 2.4154 -0.6497
H -3.2570 -3.5563 1.4739
O 1.1046 -1.6989 0.5220
C -1.7281 2.1721 -3.4425
H 5.1716 -0.1075 -0.1733
C -1.2575 -0.9202 2.2896
H 1.6980 0.1049 -3.0619
C 1.1413 -0.5041 0.2736
C 1.9533 0.0176 -0.9320
H -2.5915 -1.6364 5.2661
C -1.6985 -2.0631 1.4337
C -3.0246 -2.6117 1.9663
C -1.2923 -0.1233 -3.7913
H -1.8754 -0.0043 -4.7022
H -0.5350 -0.8780 -3.9790
H 4.0588 -0.7199 1.0348
H -3.7984 -0.9408 4.1939
H -2.4340 2.0354 -2.6077
H -2.1269 -3.4457 3.7312
N 0.4537 0.4251 0.9840
C 0.0187 1.0948 -2.1676
H -1.9635 -0.4892 -2.9980
C -1.7941 -0.6683 3.5321
H 3.0897 1.6000 -1.7182
H -0.7056 0.8955 -1.3595
H -1.3659 0.9292 4.8632
C 3.2522 -0.7868 -0.9862
H 1.3074 2.6944 -2.7597
H 0.6161 1.3989 0.7340
C 3.5475 1.2877 0.3430
H -1.8065 -1.7424 0.3959
H -0.9339 -2.8406 1.4312
H 3.7092 -0.6517 -1.9682
N -0.6839 1.1566 -3.4544
C -2.8440 -1.4743 4.2166
H -3.8780 -3.3263 3.8255
H 3.0478 1.3604 1.3094
C 4.1234 -0.1380 0.1174
C -2.9809 -2.8114 3.4816
H 0.5939 -1.0053 -2.2462
H -0.0640 3.2247 -1.7701
H -2.2870 2.1126 -4.3740
N -1.2132 0.4632 3.9896
C 2.5323 1.4248 -0.7820
H 3.0832 -1.8467 -0.8217
H 4.3134 2.0614 0.3044

CN(C)[C@@H]1CNC[C@H](C(=O)c2cccc3ncccc23)C1, C17H21N3O:

Vibrational wavenumbers, cm⁻¹: 13, 27, 52, 71, 104, 114, 130, 175, 180, 180, 231, 250, 257, 272, 289, 319, 328, 365, 391, 406, 425, 445, 465, 474, 479, 512, 521, 540, 546, 584, 640, 659, 728, 757, 774, 790, 820, 822, 848, 850, 878, 899, 908, 936, 956, 973, 977, 990, 999, 1003, 1007, 1051, 1068, 1079, 1088, 1099, 1116, 1124, 1150, 1156, 1169, 1171, 1180, 1191, 1191, 1219, 1230, 1260, 1268, 1277, 1299, 1308, 1318, 1320, 1348, 1348, 1363, 1380, 1397, 1406, 1427, 1434, 1438, 1446, 1473, 1483, 1490, 1492, 1503, 1504, 1505, 1511, 1515, 1526, 1540, 1614, 1638, 1654, 1728, 2948, 2949, 2957, 2970, 3021, 3037, 3045, 3071, 3079, 3086, 3100, 3101, 3119, 3131, 3163, 3190, 3202, 3203, 3214, 3238, 3541
Zero-point energy: 940 kJ/mol
Entropy at 298.15 K (vibrations below 60 cm^-1 counted as 60): 573.1 J/(mol K)
Rotational constants (GHz): 0.521, 0.177, 0.165

42
CN(C)[C@@H]1CNC[C@H](C(=O)c2cccc3ncccc23)C1
N -2.4963 -0.8934 -2.2707
N 0.8284 1.6559 4.7548
C -0.3177 -1.5118 -3.2409
H -4.3642 -0.0479 -1.9205
H -0.8617 0.3259 -0.3639
C 1.5325 -0.6213 4.4441
H -0.3445 -2.5200 -2.8008
C 0.6218 3.3455 1.5508
C 0.5773 3.1022 2.8964
O 2.6974 -0.7575 0.4172
C -1.0787 -0.5426 -2.3455
H -2.6533 -1.8900 -0.3831
C 0.9180 1.8252 3.4043
H 1.0527 0.3607 6.3125
H 1.7685 -2.0235 -1.6528
H 1.7576 -1.5683 4.9123
C 1.3646 1.0721 1.1129
H -0.8064 -1.5527 -4.2127
C -2.7914 -2.0628 -1.4600
H 1.5360 -1.6109 -4.0739
C -0.3650 -0.4130 -0.9947
H 2.8093 -0.7616 -2.3118
H 0.3644 4.3201 1.1620
C 1.7706 -1.0372 -2.1371
H 0.2833 3.8602 3.6079
N 1.0499 -1.0310 -3.4043
H -1.0321 0.4306 -2.8422
H 1.1451 0.9461 -1.6856
H -3.1322 1.0844 -2.4837
H 1.9554 -1.2773 2.4579
C 1.1087 -0.0353 -1.2050
C 1.1301 0.4738 5.2378
H -3.1262 0.5258 -0.7970
H 1.0299 2.5379 -0.3989
H -3.8312 -2.3455 -1.6199
C -3.3128 0.2258 -1.8390
C 1.6343 -0.4644 3.0885
C 1.8165 0.0322 0.1329
H -0.4012 -1.3715 -0.4672
C 1.0027 2.3214 0.6595
H -2.1672 -2.9023 -1.7565
C 1.3269 0.7959 2.5163

CN(C)[C@@H]1CNC[C@@H](/N=C/c2cnncn2)C[C@@H]1Cl, C12H19ClN6:

Vibrational wavenumbers, cm⁻¹: 22, 31, 41, 49, 91, 94, 118, 138, 180, 203, 216, 232, 248, 253, 257, 284, 318, 330, 368, 371, 379, 407, 422, 471, 507, 540, 552, 594, 618, 660, 701, 721, 744, 803, 822, 876, 888, 902, 916, 934, 973, 987, 991, 998, 1030, 1054, 1060, 1064, 1073, 1086, 1097, 1122, 1144, 1151, 1168, 1184, 1196, 1216, 1229, 1240, 1273, 1282, 1300, 1314, 1319, 1325, 1334, 1346, 1355, 1372, 1375, 1390, 1397, 1422, 1430, 1449, 1469, 1476, 1486, 1490, 1497, 1504, 1508, 1515, 1527, 1530, 1568, 1600, 1698, 2963, 2968, 2976, 3022, 3034, 3037, 3040, 3054, 3070, 3082, 3084, 3088, 3108, 3108, 3116, 3145, 3208, 3219, 3557
Zero-point energy: 836 kJ/mol
Entropy at 298.15 K (vibrations below 60 cm^-1 counted as 60): 578.5 J/(mol K)
Rotational constants (GHz): 0.908, 0.126, 0.120

38
CN(C)[C@@H]1CNC[C@@H](/N=C/c2cnncn2)C[C@@H]1Cl
N -5.8526 -0.0503 -2.1119
H 2.6723 0.6253 2.1085
H 4.7451 0.5823 1.3095
C 1.6818 -0.8549 -0.2760
N -5.2781 -1.9096 -0.1470
H 0.0897 -0.2325 -1.5246
H 3.9835 2.7249 0.2288
C -3.0273 -1.1389 0.0767
C -6.4626 -1.7874 -0.7609
H -2.9251 -1.9046 0.8509
H 1.5883 1.1883 -0.6650
N -2.0877 -0.3646 -0.2825
H 3.1286 2.6011 -1.3229
H 4.3495 -0.9439 0.4992
H -0.3877 1.6286 0.3926
N -6.7886 -0.9169 -1.7066
C 0.2127 -0.9007 -0.6681
H -7.2462 -2.4686 -0.4616
Cl 1.9879 -2.0192 1.0774
H -0.8544 -1.2880 1.1594
C 1.9316 1.0603 1.4394
H 2.0926 2.1404 1.4473
C 3.8898 2.1384 -0.6956
N 3.5588 0.7425 -0.4686
H -1.4110 1.0723 1.6975
H 5.5298 0.1545 -0.2137
C -4.3554 -1.0519 -0.5556
C 4.5896 0.1026 0.3336
C 2.1850 0.5643 0.0071
C -4.6563 -0.1116 -1.5512
H -3.9145 0.5949 -1.8918
C -0.5191 0.8239 1.1182
H 4.8428 2.1935 -1.2203
N 0.6230 0.7755 2.0116
H 2.2730 -1.2453 -1.1008
H 0.6477 -0.1162 2.4841
C -0.8078 -0.5008 0.3944
H -0.0288 -1.9077 -1.0114